## Tautomeric equilibria (calculated, isolated molecules, 298.15 K, from a machine-learned potential, ±0.02 eV)

tautomer A,tautomer B,ΔH (A to B) (eV),ΔG (A to B) (eV)
C=CC1COC(C(=O)OC)C1,C=CC1COC(=C(O)OC)C1,1.072,1.055
C=CC1COC(C(C)=O)C1,C=CC1COC(=C(C)O)C1,0.285,0.300
C=CC1COC(C(C)=O)C1,C=CC1COC(C(=C)O)C1,0.475,0.517
C=CC1COC(C(N)=O)C1,C=CC1COC(=C(N)O)C1,1.116,1.100
C=CC1COC(C(N)=O)C1,C=CC1COC(C(=N)O)C1,0.554,0.563